# Computed bond dissociation enthalpies (isolated molecules, 298.15 K, from a machine-learned potential, ±0.5 kcal/mol)

## COC(=O)N1CCC(N(C)C)CC1

bond	radicals formed	bond dissociation enthalpy (kcal/mol)
C-N	C[N]C1CCN(C(=O)OC)CC1 + [CH3] (methyl radical)	76.8
C-N	COC(=O)N1CC[CH]CC1 + C[N]C	77.5
C-O	[CH3] (methyl radical) + CN(C)C1CCN(C([O])=O)CC1	84.8
C-H	[CH2]N(C)C1CCN(C(=O)OC)CC1 + [H] (hydrogen atom)	91.5
C-H	COC(=O)N1CC[C](N(C)C)CC1 + [H] (hydrogen atom)	91.7
C-H	COC(=O)N1[CH]CC(N(C)C)CC1 + [H] (hydrogen atom)	93.4
C-N	CO[C]=O + CN(C)C1CC[N]CC1	97.4
C-O	C[O] (methoxy radical) + CN(C)C1CCN([C]=O)CC1	97.6
C-H	[CH2]OC(=O)N1CCC(N(C)C)CC1 + [H] (hydrogen atom)	99.1
C-H	COC(=O)N1C[CH]C(N(C)C)CC1 + [H] (hydrogen atom)	100.1

## CSCC(N)(O)CO

bond	radicals formed	bond dissociation enthalpy (kcal/mol)
C-S	[CH3] (methyl radical) + NC(O)(CO)C[S]	73.0
C-S	C[S] + [CH2]C(N)(O)CO	74.6
C-C	[CH2]SC + N[C](O)CO	80.4
C-C	CSC[C](N)O + [CH2]O	83.1
C-N	CSC[C](O)CO + [NH2] (amino radical)	87.4
C-H	CSCC(N)(O)[CH]O + [H] (hydrogen atom)	93.6
C-H	[CH2]SCC(N)(O)CO + [H] (hydrogen atom)	93.9
C-O	CSC[C](N)CO + [OH] (hydroxyl radical)	94.0
C-H	CS[CH]C(N)(O)CO + [H] (hydrogen atom)	94.7
C-O	[CH2]C(N)(O)CSC + [OH] (hydroxyl radical)	97.2
N-H	CSCC([NH])(O)CO + [H] (hydrogen atom)	102.7
O-H	CSCC(N)(O)C[O] + [H] (hydrogen atom)	105.3
O-H	CSCC(N)([O])CO + [H] (hydrogen atom)	107.8

## Clc1ccc2cc(Cc3ccccc3)oc2c1

bond	radicals formed	bond dissociation enthalpy (kcal/mol)
C-H	Clc1ccc2cc([CH]c3ccccc3)oc2c1 + [H] (hydrogen atom)	78.7
C-C	[CH2]c1cc2ccc(Cl)cc2o1 + [c]1ccccc1 (phenyl radical)	87.5
C-Cl	[Cl] (chlorine atom) + [c]1ccc2cc(Cc3ccccc3)oc2c1	96.9
C-C	Clc1ccc2c[c]oc2c1 + [CH2]c1ccccc1 (benzyl radical)	101.2
C-H	Clc1ccc2cc(Cc3c[c]ccc3)oc2c1 + [H] (hydrogen atom)	112.7
C-H	Clc1ccc2cc(Cc3[c]cccc3)oc2c1 + [H] (hydrogen atom)	112.9
C-H	Clc1ccc2cc(Cc3cc[c]cc3)oc2c1 + [H] (hydrogen atom)	113.0
C-H	Clc1c[c]c2cc(Cc3ccccc3)oc2c1 + [H] (hydrogen atom)	113.6
C-H	Clc1[c]cc2cc(Cc3ccccc3)oc2c1 + [H] (hydrogen atom)	114.8
C-H	Clc1[c]c2oc(Cc3ccccc3)cc2cc1 + [H] (hydrogen atom)	116.7
C-H	Clc1ccc2[c]c(Cc3ccccc3)oc2c1 + [H] (hydrogen atom)	120.8

## C1=NOCC1

bond	radicals formed	bond dissociation enthalpy (kcal/mol)
C-H	[CH]1C=NOC1 + [H] (hydrogen atom)	82.6
C-H	[CH]1CC=NO1 + [H] (hydrogen atom)	93.2
C-H	[C]1=NOCC1 + [H] (hydrogen atom)	113.1

## COc1ccc(S)nn1

bond	radicals formed	bond dissociation enthalpy (kcal/mol)
C-O	[CH3] (methyl radical) + [O]c1ccc(S)nn1	72.2
S-H	COc1ccc([S])nn1 + [H] (hydrogen atom)	85.0
C-S	COc1cc[c]nn1 + [SH] (sulfanyl radical)	85.9
C-H	[CH2]Oc1ccc(S)nn1 + [H] (hydrogen atom)	99.1
C-O	C[O] (methoxy radical) + Sc1cc[c]nn1	105.2
C-H	COc1c[c]c(S)nn1 + [H] (hydrogen atom)	111.9
C-H	COc1[c]cc(S)nn1 + [H] (hydrogen atom)	113.1

## NC(=O)CC(=O)OCC(F)(F)F

bond	radicals formed	bond dissociation enthalpy (kcal/mol)
C-C	N[C]=O + [CH2]C(=O)OCC(F)(F)F	83.5
C-O	NC(=O)CC([O])=O + [CH2]C(F)(F)F	89.2
C-C	[CH2]C(N)=O + O=[C]OCC(F)(F)F	91.6
C-H	NC(=O)[CH]C(=O)OCC(F)(F)F + [H] (hydrogen atom)	93.0
C-C	[CH2]OC(=O)CC(N)=O + F[C](F)F	95.9
C-O	NC(=O)C[C]=O + [O]CC(F)(F)F	100.2
C-H	NC(=O)CC(=O)O[CH]C(F)(F)F + [H] (hydrogen atom)	100.5
C-N	[NH2] (amino radical) + O=[C]CC(=O)OCC(F)(F)F	101.5
N-H	[NH]C(=O)CC(=O)OCC(F)(F)F + [H] (hydrogen atom)	114.4
C-F	NC(=O)CC(=O)OC[C](F)F + [F] (fluorine atom)	126.6

## CC(=O)C(C#N)CCN

bond	radicals formed	bond dissociation enthalpy (kcal/mol)
C-C	C[C]=O (acetyl radical) + N#C[CH]CCN	76.4
C-C	CC(=O)[CH]C#N + [CH2]CN	81.4
C-C	[CH2]C(C#N)C(C)=O + [CH2]N	86.4
C-H	CC(=O)[C](C#N)CCN + [H] (hydrogen atom)	86.5
C-C	[CH3] (methyl radical) + N#CC([C]=O)CCN	88.2
C-N	[CH2]CC(C#N)C(C)=O + [NH2] (amino radical)	88.6
C-H	CC(=O)C(C#N)C[CH]N + [H] (hydrogen atom)	93.4
C-H	[CH2]C(=O)C(C#N)CCN + [H] (hydrogen atom)	97.3
N-H	CC(=O)C(C#N)CC[NH] + [H] (hydrogen atom)	101.3
C-H	CC(=O)C(C#N)[CH]CN + [H] (hydrogen atom)	101.6
C-C	CC(=O)[CH]CCN + [C]#N	112.1

## CP(C)C(Cc1cccs1)=NO

bond	radicals formed	bond dissociation enthalpy (kcal/mol)
N-O	CP(C)C(=[N])Cc1cccs1 + [OH] (hydroxyl radical)	58.7
C-P	[CH3] (methyl radical) + C[P]C(Cc1cccs1)=NO	71.8
C-C	CP(C)[C]=NO + [CH2]c1cccs1	75.7
C-P	C[P]C + ON=[C]Cc1cccs1	79.7
C-H	CP(C)C([CH]c1cccs1)=NO + [H] (hydrogen atom)	80.5
O-H	CP(C)C(Cc1cccs1)=N[O] + [H] (hydrogen atom)	82.2
C-C	[CH2]C(=NO)P(C)C + [c]1cccs1	95.7
C-H	[CH2]P(C)C(Cc1cccs1)=NO + [H] (hydrogen atom)	98.3
C-H	CP(C)C(Cc1[c]ccs1)=NO + [H] (hydrogen atom)	115.1
C-H	CP(C)C(Cc1c[c]cs1)=NO + [H] (hydrogen atom)	115.2
C-H	CP(C)C(Cc1cc[c]s1)=NO + [H] (hydrogen atom)	117.7